Reaction enthalpies from bond strengths, calculated (gas phase, 298.15 K, bond dissociation enthalpies in kJ/mol, ±2 kJ/mol)

COC(=O)COC(=O)CC=O + CCl → COC(=O)C(C)OC(=O)CC=O + Cl
Broken: C-H in COC(=O)COC(=O)CC=O 395.0, C-Cl in CCl 349.7
Formed: C-C in COC(=O)C(C)OC(=O)CC=O 359.8, H-Cl in Cl 431.1
ΔH = 744.7 - 790.9 = -46.2 kJ/mol

CC#CC(O)CC(=O)CCC(=O)O + [H][H] → C#CC + O=C(O)CCC(=O)CCO
Broken: C-C in CC#CC(O)CC(=O)CCC(=O)O 493.3, H-H in [H][H] 435.4
Formed: C-H in C#CC 558.1, C-H in O=C(O)CCC(=O)CCO 391.6
ΔH = 928.7 - 949.7 = -21.0 kJ/mol

CC(C)(C)C1CN(C#N)CCO1 + C → CN1CCOC(C(C)(C)C)C1 + C#N
Broken: N-C in CC(C)(C)C1CN(C#N)CCO1 459.0, C-H in C 438.0
Formed: N-C in CN1CCOC(C(C)(C)C)C1 335.0, C-H in C#N 528.3
ΔH = 897.0 - 863.3 = 33.7 kJ/mol

NC(=O)NC(N)=S + Cl → NC(=O)NCl + NC=S
Broken: N-C in NC(=O)NC(N)=S 410.6, Cl-H in Cl 431.1
Formed: N-Cl in NC(=O)NCl 260.5, C-H in NC=S 386.5
ΔH = 841.7 - 647.0 = 194.7 kJ/mol